# Enthalpies of isomers (calculated, isolated molecules, 298.15 K)

## C6H7BrO3 (±0.8 kJ/mol)

isomer	ΔH relative to the lowest isomer listed (kJ/mol)
CC(=O)COC(=O)/C=C\Br	11.8
CC(=O)COC(=O)/C=C/Br	0.0

## C9H10N6O3 (±3 kJ/mol)

isomer	ΔH relative to the lowest isomer listed (kJ/mol)
O[C@@H](c1nnc2c(n1)OCCCN2)c1ncno1	114.5
COC(=O)c1nonc1Cc1ncnc(N)c1N	26.3
COC(=O)c1cc(NN)ncc1Nc1nnco1	9.4
CC(=O)OC(=O)[C@@H](Nc1cnn[nH]1)c1ccn[nH]1	0.0

## C15H19N5O (±1.3 kJ/mol)

isomer	ΔH relative to the lowest isomer listed (kJ/mol)
C#C[C@@H]1[C@@H]2C[C@H](NN)[C@H]2C[C@H]1NC(=O)c1ccc(N)nc1	88.2
C#C[C@@H]1[C@@H]2C[C@@H](NN)[C@@H]2C[C@H]1NC(=O)c1ccc(N)nc1	1.7
C#C[C@@H]1[C@@H]2C[C@H](NN)[C@@H]2C[C@H]1NC(=O)c1ccc(N)nc1	1.0
C#C[C@@H]1[C@@H]2C[C@H](NN)[C@@H]2C[C@@H]1NC(=O)c1ccc(N)nc1	0.0

## C5H4F3N5O3 (±1.1 kJ/mol)

isomer	ΔH relative to the lowest isomer listed (kJ/mol)
NC(=O)c1nc(OC(F)(F)F)nn1/C=N\O	2.7
NC(=O)c1nc(OC(F)(F)F)nn1/C=N/O	0.0

## C6H10N2O2S (±2 kJ/mol)

isomer	ΔH relative to the lowest isomer listed (kJ/mol)
CN(C)c1cc([S@@](C)=O)on1	399.6
COCc1cc([S@@](C)=O)n[nH]1	321.0
CCc1cc(S(C)(=O)=O)n[nH]1	212.7
CS(=O)(=O)c1ccc(CN)[nH]1	180.6
CC(=O)NN1C[C@@H](S)CC1=O	134.5
CC(=O)N[C@@H]1CC(=O)N(S)C1	90.6
CSN1C[C@@H](C(N)=O)CC1=O	70.9
CS[C@@H]1CC(=O)N(C(N)=O)C1	0.0

## C8H12O4S (±1 kJ/mol)

isomer	ΔH relative to the lowest isomer listed (kJ/mol)
C=C[C@@H](OC(=O)C[S@](C)=O)[C@H]1CO1	8.0
C=C[C@@H](OC(=O)C[S@@](C)=O)[C@H]1CO1	6.6
C=C[C@@H](OC(=O)C[S@@](C)=O)[C@@H]1CO1	3.4
C=C[C@@H](OC(=O)C[S@](C)=O)[C@@H]1CO1	0.0

## C7H11NO (±0.8 kJ/mol)

isomer	ΔH relative to the lowest isomer listed (kJ/mol)
NC(=O)/C=C\C1CCC1	8.1
NC(=O)/C=C/C1CCC1	0.0

## C13H21NO6 (±1.3 kJ/mol)

isomer	ΔH relative to the lowest isomer listed (kJ/mol)
COC(=O)[C@@H]1C[C@@H](C[C@H](O)C(C)=O)C[C@]1(O)NC(C)=O	5.1
COC(=O)[C@@H]1C[C@H](C[C@@H](O)C(C)=O)C[C@@]1(O)NC(C)=O	4.0
COC(=O)[C@@H]1C[C@@H](C[C@H](O)C(C)=O)C[C@@]1(O)NC(C)=O	2.9
COC(=O)[C@@H]1C[C@@H](C[C@@H](O)C(C)=O)C[C@]1(O)NC(C)=O	0.0